Bond dissociation enthalpy by substituent, computed (gas phase, 298.15 K, ±0.4 kcal/mol)

substituent     molecule          product                   bond dissociation enthalpy (kcal/mol)
ethyl           C#CCNCCC          C#CC[N]CCC + [H]          95.9
aminomethyl     C#CCNCCN          C#CC[N]CCN + [H]          96.2
amino           C#CCNCN           C#CC[N]CN + [H]           96.4
mercapto        C#CCNCS           C#CC[N]CS + [H]           96.6
methylthio      C#CCNCSC          C#CC[N]CSC + [H]          96.7
carboxy         C#CCNCC(=O)O      C#CC[N]CC(=O)O + [H]      97.0
methylsulfonyl  C#CCNCS(C)(=O)=O  C#CC[N]CS(C)(=O)=O + [H]  97.2
phenyl          C#CCNCc1ccccc1    C#CC[N]Cc1ccccc1 + [H]    97.4
hydroxy         C#CCNCO           C#CC[N]CO + [H]           98.6
acetoxy         C#CCNCOC(C)=O     C#CC[N]COC(C)=O + [H]     99.8
bromo           C#CCNCBr          C#CC[N]CBr + [H]          100.2
chloro          C#CCNCCl          C#CC[N]CCl + [H]          100.8